# Computed bond dissociation enthalpies (isolated molecules, 298.15 K, machine-learned potential, ±0.5 kcal/mol)

## C1CCNC2CCCCNC2CC1

bond: radicals formed | bond dissociation enthalpy (kcal/mol)
C-H: C1CCNC2CCCCN[C]2CC1 + [H] (hydrogen atom) | 87.4
N-H: C1CC[N]C2CCCCNC2CC1 + [H] (hydrogen atom) | 91.7
C-H: [CH]1CCCC2NCCCCCC2N1 + [H] (hydrogen atom) | 91.8
C-H: [CH]1CCCCC2NCCCCC2N1 + [H] (hydrogen atom) | 92.5
C-H: C1CCN[C]2CCCCNC2CC1 + [H] (hydrogen atom) | 93.6
N-H: C1CCNC2CCCC[N]C2CC1 + [H] (hydrogen atom) | 94.5
C-H: [CH]1CCCNC2CCCCNC2C1 + [H] (hydrogen atom) | 94.6
C-H: [CH]1CCCCNC2CCCCNC12 + [H] (hydrogen atom) | 95.8
C-H: [CH]1CCNC2CCCCCNC2C1 + [H] (hydrogen atom) | 96.4
C-H: [CH]1CCC2NCCCCCC2NC1 + [H] (hydrogen atom) | 96.5
C-H: [CH]1CCNC2CCCCNC2CC1 + [H] (hydrogen atom) | 96.7
C-H: [CH]1CCCC2NCCCCC2NC1 + [H] (hydrogen atom) | 97.7
C-H: [CH]1CCCNC2CCCCCNC12 + [H] (hydrogen atom) | 97.7

## C1CCNC2CCOCC2CC1

C-H: [CH]1CCCCC2COCCC2N1 + [H] (hydrogen atom) | 89.5
N-H: C1CC[N]C2CCOCC2CC1 + [H] (hydrogen atom) | 92.0
C-H: C1CCN[C]2CCOCC2CC1 + [H] (hydrogen atom) | 92.7
C-H: [CH]1CCCNC2CCOCC2C1 + [H] (hydrogen atom) | 95.2
C-H: [CH]1CC2NCCCCCC2CO1 + [H] (hydrogen atom) | 95.7
C-H: [CH]1CCCCNC2CCOCC12 + [H] (hydrogen atom) | 95.9
C-H: [CH]1OCCC2NCCCCCC12 + [H] (hydrogen atom) | 96.2
C-H: C1CCNC2CCOC[C]2CC1 + [H] (hydrogen atom) | 96.2
C-H: [CH]1CCNC2CCOCC2CC1 + [H] (hydrogen atom) | 96.7
C-H: [CH]1CCCC2COCCC2NC1 + [H] (hydrogen atom) | 97.6
C-H: [CH]1COCC2CCCCCNC12 + [H] (hydrogen atom) | 101.1

## C1CCNCNC1

C-H: [CH]1CCCNCN1 + [H] (hydrogen atom) | 89.2
C-H: [CH]1NCCCCN1 + [H] (hydrogen atom) | 89.5
N-H: C1CCNC[N]C1 + [H] (hydrogen atom) | 93.6
C-H: [CH]1CCNCNC1 + [H] (hydrogen atom) | 96.0

## C1CCNCSCC1

C-H: [CH]1NCCCCCS1 + [H] (hydrogen atom) | 88.6
C-H: [CH]1CCCCNCS1 + [H] (hydrogen atom) | 90.7
N-H: C1CC[N]CSCC1 + [H] (hydrogen atom) | 92.0
C-H: [CH]1CCCCSCN1 + [H] (hydrogen atom) | 92.1
C-H: [CH]1CCCSCNC1 + [H] (hydrogen atom) | 94.7
C-H: [CH]1CCCNCSC1 + [H] (hydrogen atom) | 95.8
C-H: [CH]1CCNCSCC1 + [H] (hydrogen atom) | 96.3

## C1CCNOCC1

N-H: C1CC[N]OCC1 + [H] (hydrogen atom) | 88.6
C-H: [CH]1CCCCON1 + [H] (hydrogen atom) | 93.1
C-H: [CH]1CCCCNO1 + [H] (hydrogen atom) | 95.8
C-H: [CH]1CCCNOC1 + [H] (hydrogen atom) | 97.3
C-H: [CH]1CCCONC1 + [H] (hydrogen atom) | 97.7
C-H: [CH]1CCNOCC1 + [H] (hydrogen atom) | 98.8

## C1CCOC(OC2CCNC2)CC1

C-O: [O]C1CCCCCO1 + [CH]1CCNC1 | 85.3
C-O: [CH]1CCCCCO1 + [O]C1CCNC1 | 87.5
C-H: [CH]1NCCC1OC1CCCCCO1 + [H] (hydrogen atom) | 89.8
N-H: C1CCOC(OC2CC[N]C2)CC1 + [H] (hydrogen atom) | 91.6
C-H: [CH]1CC(OC2CCCCCO2)CN1 + [H] (hydrogen atom) | 91.6
C-H: C1CCOC(O[C]2CCNC2)CC1 + [H] (hydrogen atom) | 95.7
C-H: C1CCO[C](OC2CCNC2)CC1 + [H] (hydrogen atom) | 96.3
C-H: [CH]1CCCCC(OC2CCNC2)O1 + [H] (hydrogen atom) | 97.4
C-H: [CH]1CCCCOC1OC1CCNC1 + [H] (hydrogen atom) | 98.4
C-H: [CH]1CCOC(OC2CCNC2)CC1 + [H] (hydrogen atom) | 98.4
C-H: [CH]1CNCC1OC1CCCCCO1 + [H] (hydrogen atom) | 98.7
C-H: [CH]1CCCOC(OC2CCNC2)C1 + [H] (hydrogen atom) | 98.8
C-H: [CH]1CCCC(OC2CCNC2)OC1 + [H] (hydrogen atom) | 99.5